Calculated bond dissociation enthalpy by substituent (gas phase, 298.15 K, from a machine-learned potential, ±2 kJ/mol):

{"substituent": "dimethylamino", "molecule": "COP(=O)(CN(C)C)OC", "product": "[CH3] + COP([O])(=O)CN(C)C", "bond_dissociation_enthalpy_kj_per_mol": 292}
{"substituent": "methylthio", "molecule": "COP(=O)(CSC)OC", "product": "[CH3] + COP([O])(=O)CSC", "bond_dissociation_enthalpy_kj_per_mol": 355}
{"substituent": "cyclobutyl", "molecule": "COP(=O)(CC1CCC1)OC", "product": "[CH3] + COP([O])(=O)CC1CCC1", "bond_dissociation_enthalpy_kj_per_mol": 374}
{"substituent": "methyl", "molecule": "CCP(=O)(OC)OC", "product": "CCP([O])(=O)OC + [CH3]", "bond_dissociation_enthalpy_kj_per_mol": 374}
{"substituent": "trimethylsilyl", "molecule": "COP(=O)(C[Si](C)(C)C)OC", "product": "[CH3] + COP([O])(=O)C[Si](C)(C)C", "bond_dissociation_enthalpy_kj_per_mol": 374}
{"substituent": "H", "molecule": "COP(C)(=O)OC", "product": "[CH3] + COP(C)([O])=O", "bond_dissociation_enthalpy_kj_per_mol": 374}
{"substituent": "silyl", "molecule": "COP(=O)(C[SiH3])OC", "product": "[CH3] + COP([O])(=O)C[SiH3]", "bond_dissociation_enthalpy_kj_per_mol": 375}
{"substituent": "isopropyl", "molecule": "COP(=O)(CC(C)C)OC", "product": "[CH3] + COP([O])(=O)CC(C)C", "bond_dissociation_enthalpy_kj_per_mol": 375}
{"substituent": "methylsulfinyl", "molecule": "COP(=O)(CS(C)=O)OC", "product": "[CH3] + COP([O])(=O)CS(C)=O", "bond_dissociation_enthalpy_kj_per_mol": 375}
{"substituent": "allyl", "molecule": "C=CCCP(=O)(OC)OC", "product": "C=CCCP([O])(=O)OC + [CH3]", "bond_dissociation_enthalpy_kj_per_mol": 376}
{"substituent": "propargyl", "molecule": "C#CCCP(=O)(OC)OC", "product": "C#CCCP([O])(=O)OC + [CH3]", "bond_dissociation_enthalpy_kj_per_mol": 376}
{"substituent": "cyclopropyl", "molecule": "COP(=O)(CC1CC1)OC", "product": "[CH3] + COP([O])(=O)CC1CC1", "bond_dissociation_enthalpy_kj_per_mol": 377}
{"substituent": "mercapto", "molecule": "COP(=O)(CS)OC", "product": "[CH3] + COP([O])(=O)CS", "bond_dissociation_enthalpy_kj_per_mol": 377}
{"substituent": "methoxymethyl", "molecule": "COCCP(=O)(OC)OC", "product": "COCCP([O])(=O)OC + [CH3]", "bond_dissociation_enthalpy_kj_per_mol": 377}
{"substituent": "carboxymethyl", "molecule": "COP(=O)(CCC(=O)O)OC", "product": "[CH3] + COP([O])(=O)CCC(=O)O", "bond_dissociation_enthalpy_kj_per_mol": 379}
{"substituent": "chloromethyl", "molecule": "COP(=O)(CCCl)OC", "product": "[CH3] + COP([O])(=O)CCCl", "bond_dissociation_enthalpy_kj_per_mol": 379}
{"substituent": "propynyl", "molecule": "CC#CCP(=O)(OC)OC", "product": "CC#CCP([O])(=O)OC + [CH3]", "bond_dissociation_enthalpy_kj_per_mol": 380}
{"substituent": "dimethylphosphino", "molecule": "COP(=O)(CP(C)C)OC", "product": "[CH3] + COP([O])(=O)CP(C)C", "bond_dissociation_enthalpy_kj_per_mol": 380}
{"substituent": "4-aminophenyl", "molecule": "COP(=O)(Cc1ccc(N)cc1)OC", "product": "[CH3] + COP([O])(=O)Cc1ccc(N)cc1", "bond_dissociation_enthalpy_kj_per_mol": 380}
{"substituent": "4-methylphenyl", "molecule": "COP(=O)(Cc1ccc(C)cc1)OC", "product": "[CH3] + COP([O])(=O)Cc1ccc(C)cc1", "bond_dissociation_enthalpy_kj_per_mol": 380}
{"substituent": "phenyl", "molecule": "COP(=O)(Cc1ccccc1)OC", "product": "[CH3] + COP([O])(=O)Cc1ccccc1", "bond_dissociation_enthalpy_kj_per_mol": 381}
{"substituent": "ethynyl", "molecule": "C#CCP(=O)(OC)OC", "product": "C#CCP([O])(=O)OC + [CH3]", "bond_dissociation_enthalpy_kj_per_mol": 381}
{"substituent": "isopropenyl", "molecule": "C=C(C)CP(=O)(OC)OC", "product": "C=C(C)CP([O])(=O)OC + [CH3]", "bond_dissociation_enthalpy_kj_per_mol": 381}
{"substituent": "2-furyl", "molecule": "COP(=O)(Cc1ccco1)OC", "product": "[CH3] + COP([O])(=O)Cc1ccco1", "bond_dissociation_enthalpy_kj_per_mol": 381}
{"substituent": "4-fluorophenyl", "molecule": "COP(=O)(Cc1ccc(F)cc1)OC", "product": "[CH3] + COP([O])(=O)Cc1ccc(F)cc1", "bond_dissociation_enthalpy_kj_per_mol": 381}
{"substituent": "4-chlorophenyl", "molecule": "COP(=O)(Cc1ccc(Cl)cc1)OC", "product": "[CH3] + COP([O])(=O)Cc1ccc(Cl)cc1", "bond_dissociation_enthalpy_kj_per_mol": 381}
{"substituent": "2-hydroxyethyl", "molecule": "COP(=O)(CCCO)OC", "product": "[CH3] + COP([O])(=O)CCCO", "bond_dissociation_enthalpy_kj_per_mol": 382}
{"substituent": "hydroxymethyl", "molecule": "COP(=O)(CCO)OC", "product": "[CH3] + COP([O])(=O)CCO", "bond_dissociation_enthalpy_kj_per_mol": 382}
{"substituent": "difluoromethyl", "molecule": "COP(=O)(CC(F)F)OC", "product": "[CH3] + COP([O])(=O)CC(F)F", "bond_dissociation_enthalpy_kj_per_mol": 382}
{"substituent": "fluoro", "molecule": "COP(=O)(CF)OC", "product": "[CH3] + COP([O])(=O)CF", "bond_dissociation_enthalpy_kj_per_mol": 382}
{"substituent": "chloro", "molecule": "COP(=O)(CCl)OC", "product": "[CH3] + COP([O])(=O)CCl", "bond_dissociation_enthalpy_kj_per_mol": 382}
{"substituent": "4-cyanophenyl", "molecule": "COP(=O)(Cc1ccc(C#N)cc1)OC", "product": "[CH3] + COP([O])(=O)Cc1ccc(C#N)cc1", "bond_dissociation_enthalpy_kj_per_mol": 382}
{"substituent": "trifluoromethyl", "molecule": "COP(=O)(CC(F)(F)F)OC", "product": "[CH3] + COP([O])(=O)CC(F)(F)F", "bond_dissociation_enthalpy_kj_per_mol": 382}
{"substituent": "4-nitrophenyl", "molecule": "COP(=O)(Cc1ccc([N+](=O)[O-])cc1)OC", "product": "[CH3] + COP([O])(=O)Cc1ccc([N+](=O)[O-])cc1", "bond_dissociation_enthalpy_kj_per_mol": 382}
{"substituent": "formyl", "molecule": "COP(=O)(CC=O)OC", "product": "[CH3] + COP([O])(=O)CC=O", "bond_dissociation_enthalpy_kj_per_mol": 383}
{"substituent": "phenoxy", "molecule": "COP(=O)(COc1ccccc1)OC", "product": "[CH3] + COP([O])(=O)COc1ccccc1", "bond_dissociation_enthalpy_kj_per_mol": 384}
{"substituent": "acetyl", "molecule": "COP(=O)(CC(C)=O)OC", "product": "[CH3] + COP([O])(=O)CC(C)=O", "bond_dissociation_enthalpy_kj_per_mol": 386}
{"substituent": "acetoxy", "molecule": "COP(=O)(COC(C)=O)OC", "product": "[CH3] + COP([O])(=O)COC(C)=O", "bond_dissociation_enthalpy_kj_per_mol": 386}
{"substituent": "methoxycarbonyl", "molecule": "COC(=O)CP(=O)(OC)OC", "product": "COC(=O)CP([O])(=O)OC + [CH3]", "bond_dissociation_enthalpy_kj_per_mol": 386}
{"substituent": "carbamoyl", "molecule": "COP(=O)(CC(N)=O)OC", "product": "[CH3] + COP([O])(=O)CC(N)=O", "bond_dissociation_enthalpy_kj_per_mol": 386}

{"substituent": "methylthio", "molecule": "CSc1cccc(N)c1", "product": "CSc1c[c]cc(N)c1 + [H]", "bond_dissociation_enthalpy_kj_per_mol": 466}
{"substituent": "dimethylamino", "molecule": "CN(C)c1cccc(N)c1", "product": "CN(C)c1c[c]cc(N)c1 + [H]", "bond_dissociation_enthalpy_kj_per_mol": 469}
{"substituent": "tert-butyl", "molecule": "CC(C)(C)c1cccc(N)c1", "product": "CC(C)(C)c1c[c]cc(N)c1 + [H]", "bond_dissociation_enthalpy_kj_per_mol": 469}
{"substituent": "methoxy", "molecule": "COc1cccc(N)c1", "product": "COc1c[c]cc(N)c1 + [H]", "bond_dissociation_enthalpy_kj_per_mol": 470}
{"substituent": "ethyl", "molecule": "CCc1cccc(N)c1", "product": "CCc1c[c]cc(N)c1 + [H]", "bond_dissociation_enthalpy_kj_per_mol": 470}
{"substituent": "aminomethyl", "molecule": "NCc1cccc(N)c1", "product": "NCc1c[c]cc(N)c1 + [H]", "bond_dissociation_enthalpy_kj_per_mol": 470}
{"substituent": "amino", "molecule": "Nc1cccc(N)c1", "product": "Nc1c[c]cc(N)c1 + [H]", "bond_dissociation_enthalpy_kj_per_mol": 470}
{"substituent": "mercapto", "molecule": "Nc1cccc(S)c1", "product": "Nc1c[c]cc(S)c1 + [H]", "bond_dissociation_enthalpy_kj_per_mol": 470}
{"substituent": "H", "molecule": "Nc1ccccc1", "product": "Nc1c[c]ccc1 + [H]", "bond_dissociation_enthalpy_kj_per_mol": 470}
{"substituent": "2-hydroxyethyl", "molecule": "Nc1cccc(CCO)c1", "product": "Nc1c[c]cc(CCO)c1 + [H]", "bond_dissociation_enthalpy_kj_per_mol": 470}
{"substituent": "hydroxy", "molecule": "Nc1cccc(O)c1", "product": "Nc1c[c]cc(O)c1 + [H]", "bond_dissociation_enthalpy_kj_per_mol": 471}
{"substituent": "bromo", "molecule": "Nc1cccc(Br)c1", "product": "Nc1c[c]cc(Br)c1 + [H]", "bond_dissociation_enthalpy_kj_per_mol": 471}
{"substituent": "acetyl", "molecule": "CC(=O)c1cccc(N)c1", "product": "CC(=O)c1c[c]cc(N)c1 + [H]", "bond_dissociation_enthalpy_kj_per_mol": 471}
{"substituent": "chloromethyl", "molecule": "Nc1cccc(CCl)c1", "product": "Nc1c[c]cc(CCl)c1 + [H]", "bond_dissociation_enthalpy_kj_per_mol": 471}
{"substituent": "chloro", "molecule": "Nc1cccc(Cl)c1", "product": "Nc1c[c]cc(Cl)c1 + [H]", "bond_dissociation_enthalpy_kj_per_mol": 471}
{"substituent": "4-cyanophenyl", "molecule": "N#Cc1ccc(-c2cccc(N)c2)cc1", "product": "N#Cc1ccc(-c2c[c]cc(N)c2)cc1 + [H]", "bond_dissociation_enthalpy_kj_per_mol": 471}
{"substituent": "ethynyl", "molecule": "C#Cc1cccc(N)c1", "product": "C#Cc1c[c]cc(N)c1 + [H]", "bond_dissociation_enthalpy_kj_per_mol": 472}
{"substituent": "methoxycarbonyl", "molecule": "COC(=O)c1cccc(N)c1", "product": "COC(=O)c1c[c]cc(N)c1 + [H]", "bond_dissociation_enthalpy_kj_per_mol": 472}
{"substituent": "fluoro", "molecule": "Nc1cccc(F)c1", "product": "Nc1c[c]cc(F)c1 + [H]", "bond_dissociation_enthalpy_kj_per_mol": 472}
{"substituent": "trifluoromethyl", "molecule": "Nc1cccc(C(F)(F)F)c1", "product": "Nc1c[c]cc(C(F)(F)F)c1 + [H]", "bond_dissociation_enthalpy_kj_per_mol": 473}
{"substituent": "nitro", "molecule": "Nc1cccc([N+](=O)[O-])c1", "product": "Nc1c[c]cc([N+](=O)[O-])c1 + [H]", "bond_dissociation_enthalpy_kj_per_mol": 474}

{"substituent": "2-hydroxyethyl", "molecule": "OCCCc1ccccc1", "product": "OCCCc1c[c]ccc1 + [H]", "bond_dissociation_enthalpy_kj_per_mol": 469}
{"substituent": "4-aminophenyl", "molecule": "Nc1ccc(Cc2ccccc2)cc1", "product": "Nc1ccc(Cc2c[c]ccc2)cc1 + [H]", "bond_dissociation_enthalpy_kj_per_mol": 470}
{"substituent": "4-methylphenyl", "molecule": "Cc1ccc(Cc2ccccc2)cc1", "product": "Cc1ccc(Cc2c[c]ccc2)cc1 + [H]", "bond_dissociation_enthalpy_kj_per_mol": 470}
{"substituent": "dimethylamino", "molecule": "CN(C)Cc1ccccc1", "product": "CN(C)Cc1c[c]ccc1 + [H]", "bond_dissociation_enthalpy_kj_per_mol": 470}
{"substituent": "cyclobutyl", "molecule": "c1ccc(CC2CCC2)cc1", "product": "[c]1cccc(CC2CCC2)c1 + [H]", "bond_dissociation_enthalpy_kj_per_mol": 470}
{"substituent": "4-methoxyphenyl", "molecule": "COc1ccc(Cc2ccccc2)cc1", "product": "COc1ccc(Cc2c[c]ccc2)cc1 + [H]", "bond_dissociation_enthalpy_kj_per_mol": 470}
{"substituent": "isopropyl", "molecule": "CC(C)Cc1ccccc1", "product": "CC(C)Cc1c[c]ccc1 + [H]", "bond_dissociation_enthalpy_kj_per_mol": 470}
{"substituent": "2-thienyl", "molecule": "c1ccc(Cc2cccs2)cc1", "product": "[c]1cccc(Cc2cccs2)c1 + [H]", "bond_dissociation_enthalpy_kj_per_mol": 470}
{"substituent": "2-oxopropyl", "molecule": "CC(=O)CCc1ccccc1", "product": "CC(=O)CCc1c[c]ccc1 + [H]", "bond_dissociation_enthalpy_kj_per_mol": 470}
{"substituent": "cyclopropyl", "molecule": "c1ccc(CC2CC2)cc1", "product": "[c]1cccc(CC2CC2)c1 + [H]", "bond_dissociation_enthalpy_kj_per_mol": 470}
{"substituent": "tert-butyl", "molecule": "CC(C)(C)Cc1ccccc1", "product": "CC(C)(C)Cc1c[c]ccc1 + [H]", "bond_dissociation_enthalpy_kj_per_mol": 470}
{"substituent": "aminomethyl", "molecule": "NCCc1ccccc1", "product": "NCCc1c[c]ccc1 + [H]", "bond_dissociation_enthalpy_kj_per_mol": 470}
{"substituent": "dimethylphosphino", "molecule": "CP(C)Cc1ccccc1", "product": "CP(C)Cc1c[c]ccc1 + [H]", "bond_dissociation_enthalpy_kj_per_mol": 471}
{"substituent": "allyl", "molecule": "C=CCCc1ccccc1", "product": "C=CCCc1c[c]ccc1 + [H]", "bond_dissociation_enthalpy_kj_per_mol": 471}
{"substituent": "oxiranyl", "molecule": "c1ccc(CC2CO2)cc1", "product": "[c]1cccc(CC2CO2)c1 + [H]", "bond_dissociation_enthalpy_kj_per_mol": 471}
{"substituent": "benzyl", "molecule": "c1ccc(CCc2ccccc2)cc1", "product": "[c]1cccc(CCc2ccccc2)c1 + [H]", "bond_dissociation_enthalpy_kj_per_mol": 471}
{"substituent": "silyl", "molecule": "[SiH3]Cc1ccccc1", "product": "[SiH3]Cc1c[c]ccc1 + [H]", "bond_dissociation_enthalpy_kj_per_mol": 471}
{"substituent": "carboxymethyl", "molecule": "O=C(O)CCc1ccccc1", "product": "O=C(O)CCc1c[c]ccc1 + [H]", "bond_dissociation_enthalpy_kj_per_mol": 471}
{"substituent": "dihydroxyboryl", "molecule": "OB(O)Cc1ccccc1", "product": "OB(O)Cc1c[c]ccc1 + [H]", "bond_dissociation_enthalpy_kj_per_mol": 471}
{"substituent": "acetamido", "molecule": "CC(=O)NCc1ccccc1", "product": "CC(=O)NCc1c[c]ccc1 + [H]", "bond_dissociation_enthalpy_kj_per_mol": 471}
{"substituent": "methoxymethyl", "molecule": "COCCc1ccccc1", "product": "COCCc1c[c]ccc1 + [H]", "bond_dissociation_enthalpy_kj_per_mol": 471}
{"substituent": "4-chlorophenyl", "molecule": "Clc1ccc(Cc2ccccc2)cc1", "product": "Clc1ccc(Cc2c[c]ccc2)cc1 + [H]", "bond_dissociation_enthalpy_kj_per_mol": 471}
{"substituent": "4-fluorophenyl", "molecule": "Fc1ccc(Cc2ccccc2)cc1", "product": "Fc1ccc(Cc2c[c]ccc2)cc1 + [H]", "bond_dissociation_enthalpy_kj_per_mol": 471}
{"substituent": "propargyl", "molecule": "C#CCCc1ccccc1", "product": "C#CCCc1c[c]ccc1 + [H]", "bond_dissociation_enthalpy_kj_per_mol": 471}
{"substituent": "4-pyridyl", "molecule": "c1ccc(Cc2ccncc2)cc1", "product": "[c]1cccc(Cc2ccncc2)c1 + [H]", "bond_dissociation_enthalpy_kj_per_mol": 471}
{"substituent": "phenoxy", "molecule": "c1ccc(COc2ccccc2)cc1", "product": "[c]1cccc(COc2ccccc2)c1 + [H]", "bond_dissociation_enthalpy_kj_per_mol": 471}
{"substituent": "4-(trifluoromethyl)phenyl", "molecule": "FC(F)(F)c1ccc(Cc2ccccc2)cc1", "product": "FC(F)(F)c1ccc(Cc2c[c]ccc2)cc1 + [H]", "bond_dissociation_enthalpy_kj_per_mol": 471}
{"substituent": "2-furyl", "molecule": "c1ccc(Cc2ccco2)cc1", "product": "[c]1cccc(Cc2ccco2)c1 + [H]", "bond_dissociation_enthalpy_kj_per_mol": 471}
{"substituent": "mercapto", "molecule": "SCc1ccccc1", "product": "SCc1c[c]ccc1 + [H]", "bond_dissociation_enthalpy_kj_per_mol": 471}
{"substituent": "fluoromethyl", "molecule": "FCCc1ccccc1", "product": "FCCc1c[c]ccc1 + [H]", "bond_dissociation_enthalpy_kj_per_mol": 471}
{"substituent": "chloromethyl", "molecule": "ClCCc1ccccc1", "product": "ClCCc1c[c]ccc1 + [H]", "bond_dissociation_enthalpy_kj_per_mol": 471}
{"substituent": "formyl", "molecule": "O=CCc1ccccc1", "product": "O=CCc1c[c]ccc1 + [H]", "bond_dissociation_enthalpy_kj_per_mol": 472}
{"substituent": "carbamoyl", "molecule": "NC(=O)Cc1ccccc1", "product": "NC(=O)Cc1c[c]ccc1 + [H]", "bond_dissociation_enthalpy_kj_per_mol": 472}
{"substituent": "cyanomethyl", "molecule": "N#CCCc1ccccc1", "product": "N#CCCc1c[c]ccc1 + [H]", "bond_dissociation_enthalpy_kj_per_mol": 472}
{"substituent": "difluoromethyl", "molecule": "FC(F)Cc1ccccc1", "product": "FC(F)Cc1c[c]ccc1 + [H]", "bond_dissociation_enthalpy_kj_per_mol": 472}
{"substituent": "bromo", "molecule": "BrCc1ccccc1", "product": "BrCc1c[c]ccc1 + [H]", "bond_dissociation_enthalpy_kj_per_mol": 472}
{"substituent": "trifluoromethyl", "molecule": "FC(F)(F)Cc1ccccc1", "product": "FC(F)(F)Cc1c[c]ccc1 + [H]", "bond_dissociation_enthalpy_kj_per_mol": 472}
{"substituent": "methylsulfonyl", "molecule": "CS(=O)(=O)Cc1ccccc1", "product": "CS(=O)(=O)Cc1c[c]ccc1 + [H]", "bond_dissociation_enthalpy_kj_per_mol": 473}
{"substituent": "trifluoromethoxy", "molecule": "FC(F)(F)OCc1ccccc1", "product": "FC(F)(F)OCc1c[c]ccc1 + [H]", "bond_dissociation_enthalpy_kj_per_mol": 473}
{"substituent": "nitro", "molecule": "O=[N+]([O-])Cc1ccccc1", "product": "O=[N+]([O-])Cc1c[c]ccc1 + [H]", "bond_dissociation_enthalpy_kj_per_mol": 473}